**Tautomeric equilibria (calculated, isolated molecules, 298.15 K, ±1.7 kJ/mol)**

tautomer A: tautomer B | ΔH (A to B) (kJ/mol) | ΔG (A to B) (kJ/mol) | B at equilibrium (%)
CC#CNC(=O)N=CC: C=CNC(=O)NC#CC | -11 | -11 | 99
C=CN=C(O)NC#CC: C=CNC(=O)NC#CC | -76 | -77 | >99
C=CNC(O)=NC#CC: C=CNC(=O)NC#CC | -42 | -44 | >99